Computed conformers of FC[C@H]1CC[C@H]1C(F)F (isolated molecules, atoms numbered as in the SMILES, hydrogens last, machine-learned potential, ±0.1 kcal/mol):

conformer,shape,ΔE (kcal/mol)
1,F1-C2-C3-C4 -48°; C5-C6-C7-F8 -73°,0.00
2,F1-C2-C3-C4 72°; C5-C6-C7-F8 168°,1.08
3,F1-C2-C3-C4 176°; C5-C6-C7-F8 50°,1.77
4,F1-C2-C3-C4 71°; C5-C6-C7-F8 -72°,1.81
5,F1-C2-C3-C4 -175°; C5-C6-C7-F8 53°,2.74